Computed geometry and vibrations (isolated molecules, Å, at the energy minimum)

C#CCC(=O)C=C, C6H6O:

Harmonic vibrations (cm^-1): 65, 124, 134, 266, 323, 386, 466, 482, 567, 653, 656, 723, 819, 941, 974, 978, 1022, 1032, 1196, 1288, 1311, 1321, 1453, 1472, 1668, 1745, 2179, 3054, 3121, 3158, 3190, 3250, 3464
Zero-point energy: 260 kJ/mol
Entropy at 298.15 K (vibrations below 60 cm^-1 counted as 60): 356.2 J/(mol K)
Rotational constants (GHz): 3.657, 2.244, 1.574

13
C#CCC(=O)C=C
O 2.44 -0.11 -0.16
H -2.12 1.43 -2.44
H -0.21 -1.70 -0.34
H 1.46 0.88 1.96
H 0.94 -1.36 -1.63
H -1.30 -0.19 1.12
C 1.26 -0.19 0.09
C 0.72 0.38 1.35
C -1.43 0.76 -1.99
C 0.32 -0.91 -0.87
H -0.88 0.72 2.67
C -0.65 -0.00 -1.48
C -0.55 0.29 1.73

C#CCC(=O)/C=C/C(=O)O, C7H6O3:

Harmonic vibrations (cm^-1): 30, 43, 89, 122, 137, 163, 273, 302, 318, 439, 494, 554, 599, 639, 655, 667, 683, 751, 874, 887, 945, 967, 988, 1012, 1136, 1167, 1230, 1277, 1308, 1328, 1394, 1462, 1694, 1762, 1803, 2181, 3041, 3124, 3193, 3211, 3462, 3773
Zero-point energy: 300 kJ/mol
Entropy at 298.15 K (vibrations below 60 cm^-1 counted as 60): 424.6 J/(mol K)
Rotational constants (GHz): 2.342, 0.669, 0.546

16
C#CCC(=O)/C=C/C(=O)O
H -1.62 2.42 -1.49
C 0.26 2.56 -0.53
H 0.27 0.23 0.95
O 1.21 -1.90 2.02
C -1.02 0.48 -0.85
C -1.07 1.99 -0.65
C -0.13 -1.62 0.06
O 0.64 -3.70 0.80
H 2.36 3.39 -0.35
C -0.23 -0.30 0.15
H -0.62 -2.17 -0.74
H 1.17 -4.12 1.50
C 1.38 2.99 -0.43
C 0.64 -2.38 1.07
O -1.62 -0.06 -1.76
H -1.64 2.18 0.26

C#CCC(=O)/C=C\C(=O)O, C7H6O3:

Harmonic vibrations (cm^-1): 27, 42, 89, 122, 228, 273, 277, 315, 330, 464, 527, 577, 612, 659, 674, 696, 773, 822, 847, 879, 930, 957, 989, 1031, 1156, 1233, 1248, 1316, 1334, 1440, 1460, 1463, 1658, 1734, 1797, 2183, 3040, 3125, 3174, 3196, 3388, 3460
Zero-point energy: 302 kJ/mol
Entropy at 298.15 K (vibrations below 60 cm^-1 counted as 60): 412.5 J/(mol K)
Rotational constants (GHz): 3.150, 0.673, 0.585

16
C#CCC(=O)/C=C\C(=O)O
C -1.03 -1.54 -2.22
O -1.47 -0.67 0.86
C 0.11 0.25 -0.69
O -0.97 -1.95 -3.35
C -0.10 -0.43 -1.83
H -0.62 0.80 2.63
H 3.60 0.98 2.13
H -1.80 -1.58 -0.47
H 0.88 1.01 -0.71
C 2.54 1.01 2.01
H 0.51 -0.15 -2.68
C -0.57 0.11 0.62
C 1.34 1.05 1.89
O -1.89 -2.03 -1.34
H -0.43 2.07 1.43
C -0.10 1.07 1.71

C#CCC(=O)/C=C\C(F)F, C7H6F2O:

Harmonic vibrations (cm^-1): 22, 27, 52, 112, 166, 224, 283, 318, 368, 422, 466, 488, 566, 651, 657, 667, 726, 796, 829, 946, 983, 1012, 1088, 1095, 1132, 1155, 1239, 1252, 1308, 1362, 1392, 1457, 1463, 1699, 1759, 2181, 3039, 3122, 3173, 3184, 3194, 3462
Zero-point energy: 296 kJ/mol
Entropy at 298.15 K (vibrations below 60 cm^-1 counted as 60): 423.6 J/(mol K)
Rotational constants (GHz): 2.768, 0.633, 0.565

16
C#CCC(=O)/C=C\C(F)F
H 2.39 0.98 0.69
F 3.21 -1.38 0.86
C 2.43 -1.00 -0.20
C -0.51 -0.27 -0.76
H 1.77 -1.82 -0.46
H -2.99 1.08 2.78
F 3.27 -0.76 -1.24
H -2.07 1.06 -1.35
O -0.21 -1.26 -1.39
H -2.58 -0.61 -1.10
C -2.70 0.83 1.78
C 0.47 0.59 -0.06
H 0.10 1.54 0.30
C 1.75 0.28 0.18
C -1.97 0.19 -0.69
C -2.39 0.55 0.66

C#CCC(=O)/C=C/C(N)=O, C7H7NO2:

Harmonic vibrations (cm^-1): 33, 43, 89, 119, 135, 158, 169, 275, 300, 318, 437, 480, 545, 578, 622, 652, 664, 674, 742, 872, 883, 926, 958, 984, 1004, 1095, 1140, 1221, 1269, 1307, 1327, 1390, 1462, 1629, 1692, 1753, 1769, 2181, 3041, 3123, 3174, 3195, 3463, 3613, 3754
Zero-point energy: 331 kJ/mol
Entropy at 298.15 K (vibrations below 60 cm^-1 counted as 60): 436.1 J/(mol K)
Rotational constants (GHz): 2.323, 0.675, 0.549

17
C#CCC(=O)/C=C/C(N)=O
H -1.66 -2.01 1.39
C -0.28 -0.00 -0.09
C -0.88 -1.46 1.93
C 1.44 -2.75 1.72
H 0.23 3.30 -2.07
H -0.01 -0.91 -0.60
C -0.17 1.17 -0.71
N 0.43 2.49 -2.62
H -1.20 -1.35 2.96
C 0.38 -2.19 1.82
C 0.33 1.23 -2.12
O 0.60 0.24 -2.76
H 0.78 2.60 -3.55
H -0.43 2.08 -0.19
C -0.79 -0.07 1.31
H 2.37 -3.25 1.63
O -1.13 0.91 1.93

C#CCC(=O)/C=C\C(N)=O, C7H7NO2:

Harmonic vibrations (cm^-1): 11, 39, 63, 119, 220, 258, 280, 315, 321, 432, 471, 520, 551, 573, 655, 668, 678, 734, 779, 782, 850, 929, 958, 988, 1032, 1146, 1150, 1241, 1266, 1310, 1398, 1453, 1464, 1634, 1660, 1735, 1754, 2181, 3042, 3125, 3164, 3189, 3462, 3498, 3698
Zero-point energy: 334 kJ/mol
Entropy at 298.15 K (vibrations below 60 cm^-1 counted as 60): 421.5 J/(mol K)
Rotational constants (GHz): 2.900, 0.677, 0.586

17
C#CCC(=O)/C=C\C(N)=O
H -1.16 2.08 -1.78
H 1.19 0.93 0.75
N -1.44 -2.31 0.89
C 0.40 0.19 0.63
C 0.52 -0.92 1.38
O -1.67 0.00 -0.58
C -0.64 0.60 -0.34
H -0.42 2.72 -0.31
H -1.92 -3.19 0.98
C -0.26 -2.19 1.51
H 2.98 1.91 -2.69
O 0.23 -3.07 2.21
C 0.94 1.94 -1.69
H -1.79 -1.57 0.29
C -0.37 1.92 -1.05
C 2.03 1.92 -2.22
H 1.39 -0.97 2.03